Enthalpies of isomers of C9H18N2 (computed, gas phase, 298.15 K, ±0.9 kJ/mol)

isomer: enthalpy above the lowest of these (kJ/mol)
C[C@@H]1CC[C@H]2NCNC[C@H]2C1: 14
C[C@@H]1CC[C@@H]2NCNC[C@@H]2C1: 8
C[C@@H]1CC[C@@H]2NCNC[C@H]2C1: 25
C[C@@H]1CC[C@H]2NCNC[C@@H]2C1: 0